**Conformers (computed, gas phase, atoms numbered as in the SMILES, hydrogens last, ±0.4 kJ/mol)**

CCNC(=O)NCC(C)C

conformer	shape	ΔE (kJ/mol)
1	C1-C2-N3-C4 84°; C2-N3-C4-O5 -8°; N3-C4-N6-C7 169°; C4-N6-C7-C8 -95°; N6-C7-C8-C9 -177°	0.0
2	C1-C2-N3-C4 -83°; C2-N3-C4-O5 9°; N3-C4-N6-C7 -171°; C4-N6-C7-C8 -85°; N6-C7-C8-C9 -63°	0.7
3	C1-C2-N3-C4 -173°; C2-N3-C4-O5 12°; N3-C4-N6-C7 -171°; C4-N6-C7-C8 -85°; N6-C7-C8-C9 -62°	1.0
4	C1-C2-N3-C4 -75°; C2-N3-C4-O5 -11°; N3-C4-N6-C7 169°; C4-N6-C7-C8 170°; N6-C7-C8-C9 -63°	1.2
5	C1-C2-N3-C4 -177°; C2-N3-C4-O5 12°; N3-C4-N6-C7 -171°; C4-N6-C7-C8 94°; N6-C7-C8-C9 63°	1.7

CCNC(=O)NCC(F)(F)F

conformer	shape	ΔE (kJ/mol)
1	C1-C2-N3-C4 -76°; C2-N3-C4-O5 -11°; N3-C4-N6-C7 169°; C4-N6-C7-C8 -96°; N6-C7-C8-F9 60°	0.0
2	C1-C2-N3-C4 84°; C2-N3-C4-O5 -7°; N3-C4-N6-C7 175°; C4-N6-C7-C8 125°; N6-C7-C8-F9 59°	2.5
3	C1-C2-N3-C4 179°; C2-N3-C4-O5 -10°; N3-C4-N6-C7 174°; C4-N6-C7-C8 126°; N6-C7-C8-F9 -62°	2.6
4	C1-C2-N3-C4 -77°; C2-N3-C4-O5 -8°; N3-C4-N6-C7 24°; C4-N6-C7-C8 -104°; N6-C7-C8-F9 -59°	5.1
5	C1-C2-N3-C4 -175°; C2-N3-C4-O5 168°; N3-C4-N6-C7 -169°; C4-N6-C7-C8 100°; N6-C7-C8-F9 -60°	5.2

CCNC(=O)NCC=O

conformer	shape	ΔE (kJ/mol)
1	C1-C2-N3-C4 -75°; C2-N3-C4-O5 -11°; N3-C4-N6-C7 169°; C4-N6-C7-C8 -147°; N6-C7-C8-O9 3°	0.0
2	C1-C2-N3-C4 -78°; C2-N3-C4-O5 -12°; N3-C4-N6-C7 170°; C4-N6-C7-C8 -158°; N6-C7-C8-O9 5°	0.0
3	C1-C2-N3-C4 -81°; C2-N3-C4-O5 -10°; N3-C4-N6-C7 -171°; C4-N6-C7-C8 149°; N6-C7-C8-O9 -2°	2.1
4	C1-C2-N3-C4 168°; C2-N3-C4-O5 -11°; N3-C4-N6-C7 169°; C4-N6-C7-C8 -152°; N6-C7-C8-O9 3°	2.2
5	C1-C2-N3-C4 76°; C2-N3-C4-O5 -170°; N3-C4-N6-C7 -172°; C4-N6-C7-C8 153°; N6-C7-C8-O9 -2°	5.7